Proton affinities, calculated (gas phase, 298.15 K, ±0.6 kcal/mol)

CS(=O)(=O)C(CBr)C(=O)NCCN:

| ion formed | atom | proton affinity (kcal/mol) |
| --- | --- | --- |
| CS(=O)(=O)C(CBr)C(=O)NCC[NH3+] | N | 230.8 |

O=C(O)c1cccc(C(F)(F)F)n1:

| ion formed | atom | proton affinity (kcal/mol) |
| --- | --- | --- |
| O=C(O)c1cccc(C(F)(F)F)[nH+]1 | N | 209.0 |
| OC(=[OH+])c1cccc(C(F)(F)F)n1 | O | 195.6 |

CC(=O)CC(C)Cl:

| ion formed | atom | proton affinity (kcal/mol) |
| --- | --- | --- |
| CC(=[OH+])CC(C)Cl | O | 199.7 |